Pair of linked rings of single atoms of S, S24, computed

Start (Å):
S 4.25 -0.10 -0.05
S 3.53 2.05 -0.02
S 2.06 3.44 0.10
S 0.08 4.00 0.02
S -2.25 3.83 0.04
S -3.60 2.05 0.01
S -4.03 -0.00 -0.15
S -3.59 -1.97 0.02
S -2.19 -3.75 -0.03
S 0.08 -4.12 0.11
S 2.00 -3.48 0.10
S 3.49 -2.13 0.11
S 8.67 -0.00 -0.07
S 7.93 0.04 2.07
S 6.39 0.02 3.51
S 4.35 -0.02 4.07
S 2.14 -0.09 3.74
S 0.66 0.00 2.06
S 0.30 -0.06 -0.03
S 0.75 0.06 -2.06
S 2.10 -0.01 -3.77
S 4.24 -0.05 -4.07
S 6.33 0.03 -3.48
S 7.95 -0.10 -2.18

Relaxed: 2 S6 and 4 S3
Energy released: 1582 kJ/mol, ±2%

Heated to 2200 K, 1.5 ps at each temperature: S5, 5 S3 and 2 S2